Calculated geometry (isolated molecules, Å, at the energy minimum)

38
C11H22N2O2S
N -2.8715 -3.9179 -0.3406
C 2.2589 0.1586 1.8283
H -2.1109 2.4955 -0.5934
H -1.0420 -0.3786 1.4513
H -2.1157 2.5912 -2.3562
H 1.1855 -2.4478 1.2168
H 2.0626 2.8813 -0.3460
H -3.1079 -3.4689 -1.2132
H 3.5909 1.7235 1.2192
H 2.6241 -0.6036 1.1259
N 0.8529 -0.0211 2.1770
H -0.6354 -0.3327 -0.8260
C 0.4256 1.4837 -0.2497
C 2.5119 1.5546 1.2682
H 2.8435 0.0428 2.7411
H -3.5898 -4.5474 -0.0131
H 1.0951 -0.5214 -0.6800
C 0.3789 1.5491 -2.8072
O -3.1079 -3.2749 2.0248
O -2.7231 -1.5111 0.3090
H -0.4943 -4.1246 1.0049
C 1.9124 1.8246 -0.1086
C -0.0192 -0.6177 1.1680
H 2.1042 2.2664 1.9887
S -2.4821 -2.8231 0.8230
H 0.1232 0.4928 -2.9051
H 0.0985 3.1881 -1.4736
C -1.7010 2.0547 -1.5024
H -0.0445 2.0690 -3.6668
C -0.1778 2.1292 -1.5101
H -2.0549 1.0244 -1.5579
H 0.7557 -0.5214 3.0480
C 0.2250 -0.0373 -0.2265
H -0.1038 1.9113 0.6082
H 1.4629 1.6411 -2.8644
C 0.1563 -2.1129 1.1146
H 2.4722 1.2572 -0.8587
C -0.7583 -3.0766 0.9821

Structure: CC(C)[C@@H]1CCCN[C@H](/C=C\S(N)(=O)=O)C1

14
C5H6N2O
O -2.8689 -0.7669 1.0776
C -1.7564 -0.4851 0.6396
H 0.5652 -1.2872 -1.7962
H -1.7074 -1.9383 -0.9954
N 2.0823 0.4485 -0.8899
C -0.9156 0.5573 1.2207
H 2.7786 0.3016 -0.1702
H -1.2896 1.1059 2.0716
C 0.3063 0.8423 0.7167
H 2.1139 1.4184 -1.1770
N 0.8129 0.1688 -0.3616
C -1.1513 -1.1549 -0.5043
C 0.0790 -0.8179 -0.9557
H 0.9510 1.6075 1.1242

Structure: Nn1ccc(=O)cc1

38
C16H22
C 0.0046 -1.7119 3.7082
H 0.6588 -2.5595 3.5027
H 3.1704 -2.5625 0.7583
H -1.9237 2.1202 -0.9623
H 1.2972 0.1367 -0.9741
C 2.5273 -1.7806 1.1369
H -1.3771 -0.4329 2.7069
H 2.5711 3.0603 0.8407
C -1.4757 1.8750 -1.9165
C 0.2814 0.8748 -3.2040
H 0.7906 -2.5847 0.3057
C -0.7272 -1.2746 2.4456
H 0.6202 -0.9045 4.1061
C -1.6115 -2.4040 1.9262
C -2.1124 2.2670 -3.0881
H -2.3199 -2.7096 2.6962
H 0.8511 0.0458 1.8842
H -1.2836 0.5383 0.5963
H -1.0154 -3.2795 1.6654
C -0.3527 1.2644 -4.3796
H -0.9444 -0.8642 -0.4018
C -1.5527 1.9628 -4.3250
H -2.0481 2.2683 -5.2356
C -0.2698 1.1721 -1.9591
C 1.2152 -1.7823 0.9025
H -0.7042 -2.0112 4.4804
C 0.2609 -0.7330 1.3914
H 0.2186 2.6852 0.3550
H 1.2185 0.3347 -3.2512
C 0.9616 1.9572 0.0416
C 2.2473 2.1731 0.3156
H -3.0452 2.8111 -3.0360
C -0.4754 -0.0908 0.2116
H 2.9885 -0.9924 1.7186
C 0.4400 0.7523 -0.6901
H 3.0076 1.4637 0.0142
H -2.1837 -2.1075 1.0480
H 0.0922 1.0229 -5.3349

Structure: C=C[C@@H](C[C@H](C=C)C(C)C)c1ccccc1

38
C16H22
H 0.9787 -4.2628 -0.4223
H -0.5939 1.9681 -2.0631
C -1.0093 2.3149 1.7234
C 1.7034 2.0104 0.4147
C 2.7038 2.6558 -1.6814
H 0.3970 -0.6813 -0.7798
C 2.8153 2.4104 -0.3157
C -0.5509 -0.0865 1.0472
H -2.5401 -1.4513 -0.3376
H -0.3912 -4.0837 1.6846
H 1.7919 1.8332 1.4792
C -0.8322 -3.1545 1.3237
H -2.6938 -1.0830 -2.7254
H -1.5951 1.3979 -0.0830
H 3.5683 2.9680 -2.2500
C -1.7484 -0.9846 -2.2103
H -1.0895 -2.5504 2.1931
H -0.3731 -3.6149 -1.3535
H 1.0535 -2.2250 0.9551
C -1.0643 2.0101 3.0198
H -1.4206 -0.3758 1.6421
H 1.3760 2.6933 -3.3671
C 0.1401 -2.4402 0.3909
C 0.5121 -3.3439 -0.7776
C 1.4730 2.5019 -2.3075
H -0.9137 1.0032 3.3824
H -0.8824 -0.7169 -2.8027
H -1.1631 3.3465 1.4239
H 3.7678 2.5353 0.1804
C -0.7324 1.3628 0.5902
C 0.3622 2.0974 -1.5721
C -1.6462 -1.1896 -0.8971
H -1.2678 2.7738 3.7564
C 0.4647 1.8427 -0.2066
H 1.2097 -2.8471 -1.4528
H 0.3200 -0.1490 1.7062
C -0.3743 -1.0740 -0.1100
H -1.7553 -3.4114 0.8023

Structure: C=C[C@H](C[C@H](C=C)C(C)C)c1ccccc1

23
C10H11NO
N 2.3428 1.2446 1.9310
C -0.4184 0.1456 -2.0353
C -0.2614 -0.4432 0.2976
H 2.2627 1.6991 -1.1824
C -1.7895 0.3490 -1.8831
H -2.2251 -0.7344 3.5863
H -0.7543 0.0333 2.9438
C 2.4712 1.0798 0.7939
C -2.3958 0.1668 -0.6536
H 2.0876 -0.6203 -2.1241
H 0.0485 0.2873 -3.0010
H 3.6786 0.7036 -0.8533
H 2.1741 -1.2794 -0.4965
C -1.5286 -0.7115 2.7554
H -2.3869 0.6502 -2.7321
O -2.2981 -0.3728 1.6146
C 2.6169 0.8233 -0.6393
H 0.3443 -0.7451 1.1385
C -1.6273 -0.2266 0.4445
C 1.8353 -0.4248 -1.0826
H -3.4562 0.3202 -0.5167
C 0.3474 -0.2507 -0.9463
H -1.0679 -1.6938 2.6408

Structure: COc1cccc(CCC#N)c1

39
C12H20N4OS2
C 2.6594 1.1717 0.4916
H -0.5129 0.1914 -2.9745
C 1.8361 -1.1355 -0.0950
H 2.6943 1.3575 -0.5817
C -1.4268 0.8422 -1.1632
C -4.2184 0.5834 1.1623
C 3.3245 -1.4403 -0.3081
C 1.6386 0.0882 0.8158
H -3.3323 2.1202 0.0029
S 4.3137 0.7132 1.0919
H -0.4848 -0.1944 1.0280
C -0.1716 -1.3673 -1.5585
H 3.6807 -0.8639 -1.1664
N -5.9674 0.3282 2.4691
H -0.5705 -1.6944 -0.5967
H 0.5439 1.6333 -1.0657
H 3.7917 -1.5404 1.8017
H -2.3424 1.5386 1.3520
C 4.1861 -1.0882 0.8913
C 0.2058 0.6319 0.8474
H -1.9712 -0.6854 -2.5212
N 1.2256 -0.9484 -1.4079
H 0.1397 1.2672 1.7332
H 1.3792 -1.9935 0.4195
O -2.4307 0.2837 -0.3082
C -3.0194 1.2250 0.5524
H 5.2055 -1.4439 0.7568
H 1.8462 -0.2513 1.8351
H 3.4384 -2.4982 -0.5550
C -1.0434 -0.2592 -2.1339
C -0.2711 1.4562 -0.3657
H -1.8993 1.6471 -1.7401
N -6.0620 -0.7735 1.8284
H 1.7890 -1.4178 -2.1006
H -0.2302 -2.2317 -2.2243
H 2.4094 2.1075 0.9911
S -4.8346 -0.9245 0.6951
N -4.9258 1.1266 2.1172
H -0.5927 2.4388 -0.0161

Structure: C1C[C@@H](OCc2nnns2)CC[C@@H]2CSCC[C@@H]2N1